Bond lengths and angles of c1nc2nnc(O[C@@H]3CCC[C@H]4CCCS[C@@H]4C3)nc2o1, computed (isolated molecules, atoms numbered as in the SMILES, hydrogens last):

bond: length (Å)
- C1:N2: 1.282
- N2:C3: 1.395
- C3:N4: 1.312
- N4:N5: 1.340
- N5:C6: 1.338
- C6-O7: 1.326
- O7-C8: 1.450
- C8-C9: 1.516
- C9-C10: 1.528
- C10-C11: 1.531
- C11-C12: 1.539
- C12-C13: 1.530
- C13-C14: 1.525
- C14-C15: 1.520
- C15-S16: 1.805
- S16-C17: 1.815
- C17-C18: 1.530
- C6:N19: 1.353
- N19:C20: 1.295
- C20:O21: 1.352
- O21:C1: 1.381
- C20:C3: 1.401
- C18-C8: 1.521
- C17-C12: 1.531

angle: value (degrees)
- N2-C1-O21: 117.4
- C1-N2-C3: 102.7
- N2-C3-N4: 129.5
- N2-C3-C20: 109.1
- N4-C3-C20: 121.4
- C3-N4-N5: 115.4
- N4-N5-C6: 119.9
- N5-C6-O7: 119.0
- N5-C6-N19: 127.9
- O7-C6-N19: 113.1
- C6-O7-C8: 118.9
- O7-C8-C9: 104.2
- O7-C8-C18: 109.1
- C9-C8-C18: 115.8